Calculated effects of one substituent (isolated molecules, 298.15 K, machine-learned potential, ±0.02 eV)

**Bond dissociation enthalpy**

substituent	molecule	product	bond dissociation enthalpy (eV)
chloro	N#CC(CCl)N=O	N#C[CH]CCl + [N]=O	1.161
difluoromethyl	N#CC(CC(F)F)N=O	N#C[CH]CC(F)F + [N]=O	1.165
cyanomethyl	N#CCCC(C#N)N=O	N#C[CH]CCC#N + [N]=O	1.179
H	CC(C#N)N=O	C[CH]C#N + [N]=O	1.182
formyl	N#CC(CC=O)N=O	N#C[CH]CC=O + [N]=O	1.209
4-chlorophenyl	N#CC(Cc1ccc(Cl)cc1)N=O	N#C[CH]Cc1ccc(Cl)cc1 + [N]=O	1.237

**Loss of hydrogen from the alcohol**

substituent	molecule	product	reaction enthalpy (eV)
isopropyl	CC(C)CC(O)(O)CCO	CC(C)CC(O)(O)CC=O + [H][H]	0.768
H	CC(O)(O)CCO	CC(O)(O)CC=O + [H][H]	0.790
methoxy	COCC(O)(O)CCO	COCC(O)(O)CC=O + [H][H]	0.799
4-chlorophenyl	OCCC(O)(O)Cc1ccc(Cl)cc1	O=CCC(O)(O)Cc1ccc(Cl)cc1 + [H][H]	0.802
propargyl	C#CCCC(O)(O)CCO	C#CCCC(O)(O)CC=O + [H][H]	0.839
cyano	N#CCC(O)(O)CCO	N#CCC(O)(O)CC=O + [H][H]	0.841